# Calculated exchange of diazo nitrogen for water with O by substituent (gas phase, 298.15 K, from a machine-learned potential, ±0.4 kcal/mol)

substituent	molecule	product	reaction enthalpy (kcal/mol)
propynyl	CC#CCC=[N+]=[N-]	CC#CCCO + N#N	-60.1
acetamido	CC(=O)NCC=[N+]=[N-]	CC(=O)NCCO + N#N	-59.5
2-thienyl	[N-]=[N+]=CCc1cccs1	OCCc1cccs1 + N#N	-59.5
methylsulfinyl	CS(=O)CC=[N+]=[N-]	CS(=O)CCO + N#N	-59.4
4-methoxyphenyl	COc1ccc(CC=[N+]=[N-])cc1	COc1ccc(CCO)cc1 + N#N	-59.1
4-chlorophenyl	[N-]=[N+]=CCc1ccc(Cl)cc1	OCCc1ccc(Cl)cc1 + N#N	-59.0
vinyl	C=CCC=[N+]=[N-]	C=CCCO + N#N	-58.7
phenoxy	[N-]=[N+]=CCOc1ccccc1	OCCOc1ccccc1 + N#N	-58.7
chloro	[N-]=[N+]=CCCl	OCCCl + N#N	-58.5
carboxymethyl	[N-]=[N+]=CCCC(=O)O	O=C(O)CCCO + N#N	-58.2
2-hydroxyethyl	[N-]=[N+]=CCCCO	OCCCCO + N#N	-58.2
propargyl	C#CCCC=[N+]=[N-]	C#CCCCO + N#N	-58.1
methoxy	COCC=[N+]=[N-]	COCCO + N#N	-58.1
bromo	[N-]=[N+]=CCBr	OCCBr + N#N	-57.9
cyclopropyl	[N-]=[N+]=CCC1CC1	OCCC1CC1 + N#N	-57.8
methyl	CCC=[N+]=[N-]	CCCO + N#N	-57.5
benzyl	[N-]=[N+]=CCCc1ccccc1	OCCCc1ccccc1 + N#N	-57.2
ethyl	CCCC=[N+]=[N-]	CCCCO + N#N	-57.0
trimethylsilyl	C[Si](C)(C)CC=[N+]=[N-]	C[Si](C)(C)CCO + N#N	-56.9
tert-butyl	CC(C)(C)CC=[N+]=[N-]	CC(C)(C)CCO + N#N	-55.0